Reaction thermochemistry, calculated (gas phase, 298.15 K, ±1.7 to 4 kJ/mol)

reaction: ΔH (kJ/mol) | ΔG (kJ/mol)
- CC(=O)NBCC(F)F + O = CC(=O)O + NBCC(F)F: -14.8 | -22.0
- CC(=O)NBCC(F)F + ClCl = CC(=O)NBCC(F)(F)Cl + Cl: -126.8 | -122.8
- CC(=O)OCN(C=O)CC1CCC1 + O = CC(=O)OCNCC1CCC1 + O=CO: 25.7 | 17.6
- CC(=O)OCN(C=O)CC1CCC1 + [H][H] = CCCCCN(C=O)COC(C)=O: -139.1 | -111.1
- CC(C)(C)N(C(=O)O)c1ccccc1 + O[N+](=O)[O-] = CC(C)(C)N(C(=O)O)c1cccc([N+](=O)[O-])c1 + O: -125.1 | -118.0
- CC(C)(C)N(C(=O)O)c1ccccc1 + ClCl = CC(C)(CCl)N(C(=O)O)c1ccccc1 + Cl: -123.2 | -119.6
- CCNC(=O)c1cccc(N(C)C)c1 + O[N+](=O)[O-] = CCNC(=O)c1cc(N(C)C)cc([N+](=O)[O-])c1 + O: -131.8 | -126.5
- CCNC(=O)c1cccc(N(C)C)c1 + O[N+](=O)[O-] = CCNC(=O)c1cccc(N(C)C)c1[N+](=O)[O-] + O: -94.6 | -86.6
- CON=O + O = CO + O=NO: 23.5 | 21.9
- CON=O + ClCl = O=NOCCl + Cl: -122.4 | -118.7
- NN1CCC(Cc2ccccc2)CC1 + ClCl = NN1CCC(Cc2cccc(Cl)c2)CC1 + Cl: -107.3 | -103.9
- NN1CCC(Cc2ccccc2)CC1 + ClCl = NN1CCC(Cl)(Cc2ccccc2)CC1 + Cl: -137.0 | -131.5
- CSCNC(=O)NCBr + ClCl = CSCNC(=O)NC(Cl)Br + Cl: -104.1 | -101.5
- CSCNC(=O)NCBr + N = CSCNC(=O)NCN + Br: 9.6 | 11.4
- NCC=S + C = C=S + CCN: 38.9 | 34.2
- NCC=S + ClCl = NC(Cl)C=S + Cl: -134.8 | -131.9